# Calculated conformers of Cc1ncc(/N=C/[C@H]2C[C@@H]2N(C)C)[nH]1 (isolated molecules, atoms numbered as in the SMILES, hydrogens last, ±0.4 kJ/mol)

conformer: shape | ΔE (kJ/mol)
- 1: C4-C5-N6-C7 17°; N6-C7-C8-C9 -28°; C9-C10-N11-C12 -155° | 0.00
- 2: C4-C5-N6-C7 15°; N6-C7-C8-C9 -28°; C9-C10-N11-C12 82° | 0.03
- 3: C4-C5-N6-C7 -20°; N6-C7-C8-C9 -31°; C9-C10-N11-C12 -154° | 0.44
- 4: C4-C5-N6-C7 -18°; N6-C7-C8-C9 148°; C9-C10-N11-C12 -153° | 0.77
- 5: C4-C5-N6-C7 11°; N6-C7-C8-C9 145°; C9-C10-N11-C12 -152° | 1.00